**Conformers (calculated, isolated molecules, atoms numbered as in the SMILES, hydrogens last, from a machine-learned potential, ±0.1 kcal/mol)**

CCc1ccc(/C=N/O)c([N+](=O)[O-])c1

conformer,shape,ΔE (kcal/mol)
1,C1-C2-C3-C4 88°; C5-C6-C7-N8 -20°; C7-N8-O9-H23 178°; C6-C10-N11-O12 -32°,0.00
2,C1-C2-C3-C4 -82°; C5-C6-C7-N8 21°; C7-N8-O9-H23 -178°; C6-C10-N11-O12 -150°,0.00
3,C1-C2-C3-C4 -88°; C5-C6-C7-N8 -24°; C7-N8-O9-H23 177°; C6-C10-N11-O12 -29°,0.01
4,C1-C2-C3-C4 178°; C5-C6-C7-N8 19°; C7-N8-O9-H23 -178°; C6-C10-N11-O12 -149°,0.49

CCc1ccc(/C=N\O)c([N+](=O)[O-])c1

conformer,shape,ΔE (kcal/mol)
1,C1-C2-C3-C4 84°; C5-C6-C7-N8 -46°; C7-N8-O9-H23 -176°; C6-C10-N11-O12 -22°,0.00
2,C1-C2-C3-C4 -94°; C5-C6-C7-N8 126°; C7-N8-O9-H23 178°; C6-C10-N11-O12 146°,0.06
3,C1-C2-C3-C4 -87°; C5-C6-C7-N8 -126°; C7-N8-O9-H23 -178°; C6-C10-N11-O12 -146°,0.08
4,C1-C2-C3-C4 -81°; C5-C6-C7-N8 -57°; C7-N8-O9-H23 -176°; C6-C10-N11-O12 -167°,0.20

O=S(=O)(NC1CCCCC1)c1ccccn1

conformer,shape,ΔE (kcal/mol)
1,O1-S2-N4-C5 176°; S2-N4-C5-C6 -141°; O1-S2-C11-C12 106°; N4 on C5 equatorial,0.00
2,O1-S2-N4-C5 36°; S2-N4-C5-C6 -159°; O1-S2-C11-C12 21°; N4 on C5 equatorial,0.35
3,O1-S2-N4-C5 169°; S2-N4-C5-C6 71°; O1-S2-C11-C12 -110°; N4 on C5 equatorial,0.40
4,O1-S2-N4-C5 170°; S2-N4-C5-C6 124°; O1-S2-C11-C12 -16°; N4 on C5 equatorial,0.99

COC[C@H](N)CF

conformer,shape,ΔE (kcal/mol)
1,C1-O2-C3-C4 -176°; O2-C3-C4-N5 65°; C3-C4-N5-H14 -58°; C3-C4-C6-F7 -176°,0.00
2,C1-O2-C3-C4 177°; O2-C3-C4-N5 -63°; C3-C4-N5-H14 177°; C3-C4-C6-F7 -178°,0.24
3,C1-O2-C3-C4 179°; O2-C3-C4-N5 56°; C3-C4-N5-H14 -42°; C3-C4-C6-F7 -56°,0.35
4,C1-O2-C3-C4 -179°; O2-C3-C4-N5 -58°; C3-C4-N5-H14 -55°; C3-C4-C6-F7 -56°,1.09

COC(=O)N(C(=O)CN(C)C)c1ccncn1

conformer,shape,ΔE (kcal/mol)
1,C1-O2-C3-O4 4°; O2-C3-N5-C6 -135°; C3-N5-C6-O7 -165°; N5-C6-C8-N9 44°; C6-C8-N9-C10 -163°,0.00
2,C1-O2-C3-O4 14°; O2-C3-N5-C6 30°; C3-N5-C6-O7 -151°; N5-C6-C8-N9 29°; C6-C8-N9-C10 71°,1.87
3,C1-O2-C3-O4 -7°; O2-C3-N5-C6 -26°; C3-N5-C6-O7 -34°; N5-C6-C8-N9 -29°; C6-C8-N9-C10 -72°,2.28
4,C1-O2-C3-O4 -2°; O2-C3-N5-C6 -6°; C3-N5-C6-O7 -85°; N5-C6-C8-N9 179°; C6-C8-N9-C10 66°,3.22

CS(=O)(=O)[C@H]1CC[C@H]2CCO[C@H]2C1

conformer,shape,ΔE (kcal/mol)
1,C1-S2-C5-C6 174°; S2 on C5 equatorial; C9 on C8 axial; O11 on C12 equatorial,0.00
2,C1-S2-C5-C6 65°; S2 on C5 equatorial; C9 on C8 axial; O11 on C12 equatorial,0.40
3,C1-S2-C5-C6 -66°; S2 on C5 equatorial; C9 on C8 axial; O11 on C12 equatorial,0.61
4,C1-S2-C5-C6 -179°,1.42
5,C1-S2-C5-C6 69°,2.13